## Tautomeric equilibria (computed, gas phase, 298.15 K, machine-learned potential, ±2 kJ/mol)

tautomer A,tautomer B,ΔH (A to B) (kJ/mol),ΔG (A to B) (kJ/mol)
COC(=O)c1ccnc(OC(C)=O)c1,C=C(O)Oc1cc(C(=O)OC)ccn1,91.1,95.4
CC(=O)CC(=N)Oc1ccccc1,C=C(O)C=C(N)Oc1ccccc1,59.9,64.1
CC(=O)CC(=N)Oc1ccccc1,CC(=O)C=C(N)Oc1ccccc1,-24.8,-25.2
CC(=O)CC(=N)Oc1ccccc1,CC(O)=CC(=N)Oc1ccccc1,9.8,14.3
CC(=O)CC(=N)Oc1ccccc1,C=C(O)CC(=N)Oc1ccccc1,40.6,46.9